## Enthalpies of homolysis of Nc1cncc(N)c1, calculated (isolated molecules, 298.15 K, ±1.9 kJ/mol)

| bond | radicals formed | enthalpy of homolysis (kJ/mol) |
| --- | --- | --- |
| C-N | amino radical ([NH2]) + Nc1c[c]cnc1 | 435 |
| N-H | [NH]c1cncc(N)c1 + hydrogen atom ([H]) | 380 |
| C-H | Nc1[c]ncc(N)c1 + hydrogen atom ([H]) | 449 |
| C-H | Nc1[c]c(N)cnc1 + hydrogen atom ([H]) | 474 |